Computed bond lengths and angles of C=Cc1ccc(N)c(N)n1 (gas phase, atoms numbered as in the SMILES, hydrogens last)

{"bond": "C1=C2", "length_angstrom": 1.336}
{"bond": "C2-C3", "length_angstrom": 1.467}
{"bond": "C3:C4", "length_angstrom": 1.387}
{"bond": "C4:C5", "length_angstrom": 1.395}
{"bond": "C5:C6", "length_angstrom": 1.379}
{"bond": "C6-N7", "length_angstrom": 1.403}
{"bond": "C6:C8", "length_angstrom": 1.413}
{"bond": "C8-N9", "length_angstrom": 1.392}
{"bond": "C8:N10", "length_angstrom": 1.318}
{"bond": "N10:C3", "length_angstrom": 1.349}
{"bond": "C1-H11", "length_angstrom": 1.080}
{"bond": "C1-H12", "length_angstrom": 1.080}
{"bond": "C2-H13", "length_angstrom": 1.083}
{"bond": "C4-H14", "length_angstrom": 1.080}
{"bond": "C5-H15", "length_angstrom": 1.082}
{"bond": "N7-H16", "length_angstrom": 1.008}
{"bond": "N7-H17", "length_angstrom": 1.011}
{"bond": "N9-H18", "length_angstrom": 1.008}
{"bond": "N9-H19", "length_angstrom": 1.009}

{"angle": "C1-C2-C3", "value_degrees": 124.5}
{"angle": "C2-C3-C4", "value_degrees": 120.4}
{"angle": "C2-C3-N10", "value_degrees": 118.0}
{"angle": "C4-C3-N10", "value_degrees": 121.7}
{"angle": "C3-C4-C5", "value_degrees": 119.3}
{"angle": "C4-C5-C6", "value_degrees": 119.3}
{"angle": "C5-C6-N7", "value_degrees": 124.2}
{"angle": "C5-C6-C8", "value_degrees": 117.3}
{"angle": "N7-C6-C8", "value_degrees": 118.4}
{"angle": "C6-C8-N9", "value_degrees": 118.1}
{"angle": "C6-C8-N10", "value_degrees": 123.6}
{"angle": "N9-C8-N10", "value_degrees": 118.2}
{"angle": "C8-N10-C3", "value_degrees": 118.7}